Calculated isomers (gas phase, 298.15 K)

C15H13Cl (±0.3 kcal/mol)

| isomer | ΔH relative to the lowest isomer listed (kcal/mol) |
| --- | --- |
| CC#C[C@@H]1C=C[C@H](c2ccc(Cl)cc2)C=C1 | 0.0 |
| CC#C[C@@H]1C=C[C@@H](c2ccc(Cl)cc2)C=C1 | 0.4 |

C4H8BNO4 (±0.2 kcal/mol)

| isomer | ΔH relative to the lowest isomer listed (kcal/mol) |
| --- | --- |
| C/N=C(/CC(=O)O)B(O)O | 0.0 |
| C/N=C(\CC(=O)O)B(O)O | 0.1 |

C11H14O2 (±0.2 kcal/mol)

| isomer | ΔH relative to the lowest isomer listed (kcal/mol) |
| --- | --- |
| C=C(C)/C=C/C=C/C=C/CC(=O)O | 0.0 |
| C=C(C)/C=C/C=C/C=C\CC(=O)O | 1.0 |
| C=C(C)/C=C/C=C\C=C\CC(=O)O | 1.5 |
| C=C(C)/C=C/C=C\C=C/CC(=O)O | 2.5 |

C14H22N6O3 (±0.3 kcal/mol)

| isomer | ΔH relative to the lowest isomer listed (kcal/mol) |
| --- | --- |
| CNc1cnn(C(=O)N[C@H]2COC[C@]3(/C=N/O)CCNC[C@H]23)c1 | 0.0 |
| CNc1cnn(C(=O)N[C@H]2COC[C@@]3(/C=N/O)CCNC[C@@H]23)c1 | 1.1 |
| CNc1cnn(C(=O)N[C@H]2COC[C@@]3(/C=N\O)CCNC[C@H]23)c1 | 6.5 |
| CNc1cnn(C(=O)N[C@H]2COC[C@]3(/C=N\O)CCNC[C@@H]23)c1 | 7.8 |

C5H7F3S (±0.4 kcal/mol)

| isomer | ΔH relative to the lowest isomer listed (kcal/mol) |
| --- | --- |
| FC(F)(F)[C@H]1CCCS1 | 0.0 |
| CS/C=C\CC(F)(F)F | 15.6 |
| FC(F)(F)[C@H]1CC[C@@H]1S | 17.7 |
| CS/C(C)=C/C(F)(F)F | 17.7 |
| CSC/C=C/C(F)(F)F | 18.2 |
| CCCC(=S)C(F)(F)F | 19.9 |

C9H14O (±0.5 kcal/mol)

| isomer | ΔH relative to the lowest isomer listed (kcal/mol) |
| --- | --- |
| CC(C)(C)Cc1ccco1 | 0.0 |
| C=C/C=C(\CC)C(=O)CC | 11.5 |
| C=C(C)[C@H]1CCC=C[C@@H]1O | 12.1 |
| C=C[C@H](C=O)C[C@@H](C)C=C | 25.2 |
| C#C[C@@H]1CC[C@@H](OC)CC1 | 37.0 |
| C=CC(=C)CO/C=C/CC | 39.0 |